Electron affinities of radicals (calculated, gas phase, 298.15 K, ±2 kJ/mol)

| radical | anion | electron affinity (kJ/mol) |
| --- | --- | --- |
| [C]#CCC1COOC1 | [C-]#CCC1COOC1 | 308 |
| CC(=O)[N]c1csc(C(N)=O)n1 | CC(=O)[N-]c1csc(C(N)=O)n1 | 298 |
| CC(=O)Nc1csc(C([NH])=O)n1 | CC(=O)Nc1csc(C([NH-])=O)n1 | 329 |